**Conformers, computed (isolated molecules, atoms numbered as in the SMILES, hydrogens last, ±0.1 kcal/mol)**

CC(C)(C)C#CCCCl

| conformer | shape | ΔE (kcal/mol) |
| --- | --- | --- |
| 1 | C6-C7-C8-Cl9 180° | 0.00 |
| 2 | C6-C7-C8-Cl9 -65° | 0.86 |

CN(C)c1cc(N(C)c2cncnn2)cc2csnc12

| conformer | shape | ΔE (kcal/mol) |
| --- | --- | --- |
| 1 | C1-N2-C4-C5 131°; C5-C6-N7-C8 69°; C6-N7-C9-C10 31° | 0.00 |
| 2 | C1-N2-C4-C5 6°; C5-C6-N7-C8 110°; C6-N7-C9-C10 -26° | 0.02 |
| 3 | C1-N2-C4-C5 -4°; C5-C6-N7-C8 -100°; C6-N7-C9-C10 27° | 0.03 |
| 4 | C1-N2-C4-C5 133°; C5-C6-N7-C8 -70°; C6-N7-C9-C10 -34° | 0.24 |
| 5 | C1-N2-C4-C5 4°; C5-C6-N7-C8 -132°; C6-N7-C9-C10 2° | 0.51 |

CN(CS(=O)(=O)[C@@H]1CCC[C@H]2CCOCC[C@@H]2C1)c1ccns1

| conformer | shape | ΔE (kcal/mol) |
| --- | --- | --- |
| 1 | C1-N2-C3-S4 64°; N2-C3-S4-O5 -172°; C3-S4-C7-C8 62°; C1-N2-C19-C20 -3° | 0.00 |
| 2 | C1-N2-C3-S4 63°; N2-C3-S4-O5 -52°; C3-S4-C7-C8 57°; C1-N2-C19-C20 174° | 1.21 |
| 3 | C1-N2-C3-S4 66°; N2-C3-S4-O5 -46°; C3-S4-C7-C8 66°; C1-N2-C19-C20 -3° | 2.23 |
| 4 | C1-N2-C3-S4 118°; N2-C3-S4-O5 -147°; C3-S4-C7-C8 -154°; C1-N2-C19-C20 174° | 3.82 |
| 5 | C1-N2-C3-S4 69°; N2-C3-S4-O5 -48°; C3-S4-C7-C8 -76°; C1-N2-C19-C20 4° | 4.26 |

CN(CS(=O)(=O)[C@@H]1CCC[C@H]2CCOCC[C@H]2C1)c1ccns1

| conformer | shape | ΔE (kcal/mol) |
| --- | --- | --- |
| 1 | C1-N2-C3-S4 67°; N2-C3-S4-O5 -52°; C3-S4-C7-C8 -159°; C1-N2-C19-C20 -6° | 0.00 |
| 2 | C1-N2-C3-S4 66°; N2-C3-S4-O5 -167°; C3-S4-C7-C8 59°; C1-N2-C19-C20 179° | 0.19 |
| 3 | C1-N2-C3-S4 -67°; N2-C3-S4-O5 53°; C3-S4-C7-C8 69°; C1-N2-C19-C20 -179° | 0.93 |
| 4 | C1-N2-C3-S4 68°; N2-C3-S4-O5 -180°; C3-S4-C7-C8 -79°; C1-N2-C19-C20 2° | 1.12 |
| 5 | C1-N2-C3-S4 113°; N2-C3-S4-O5 59°; C3-S4-C7-C8 -76°; C1-N2-C19-C20 -4° | 3.07 |

C=CS(=O)(=O)CCC(C)(C)C

| conformer | shape | ΔE (kcal/mol) |
| --- | --- | --- |
| 1 | C1-C2-S3-O4 133°; C2-S3-C6-C7 68°; S3-C6-C7-C8 178°; C6-C7-C8-C9 180° | 0.00 |
| 2 | C1-C2-S3-O4 1°; C2-S3-C6-C7 -177°; S3-C6-C7-C8 -177°; C6-C7-C8-C9 -179° | 0.21 |
| 3 | C1-C2-S3-O4 -135°; C2-S3-C6-C7 61°; S3-C6-C7-C8 170°; C6-C7-C8-C9 177° | 0.37 |

Nc1ccc(C[C@@H](Cl)C(=O)O)cc1

| conformer | shape | ΔE (kcal/mol) |
| --- | --- | --- |
| 1 | H14-N1-C2-C3 27°; C4-C5-C6-C7 96°; C5-C6-C7-Cl8 173°; C6-C7-C9-O10 -34°; C7-C9-O11-H21 178° | 0.00 |
| 2 | H14-N1-C2-C3 -26°; C4-C5-C6-C7 96°; C5-C6-C7-Cl8 173°; C6-C7-C9-O10 -34°; C7-C9-O11-H21 178° | 0.04 |
| 3 | H14-N1-C2-C3 26°; C4-C5-C6-C7 -85°; C5-C6-C7-Cl8 -65°; C6-C7-C9-O10 64°; C7-C9-O11-H21 -1° | 1.27 |
| 4 | H14-N1-C2-C3 27°; C4-C5-C6-C7 -97°; C5-C6-C7-Cl8 67°; C6-C7-C9-O10 -21°; C7-C9-O11-H21 178° | 1.27 |
| 5 | H14-N1-C2-C3 -26°; C4-C5-C6-C7 82°; C5-C6-C7-Cl8 66°; C6-C7-C9-O10 120°; C7-C9-O11-H21 179° | 1.43 |